**Bonds broken and formed, computed (gas phase, 298.15 K, bond dissociation enthalpies in kJ/mol, ±2 kJ/mol)**

Nc1cccc(C=O)c1 + OO -> Nc1cccc(O)c1 + O=CO: ΔH -298.1 kJ/mol
  broken: C-C in Nc1cccc(C=O)c1 416.0, O-O in OO 209.5
  formed: C-O in Nc1cccc(O)c1 466.8, C-O in O=CO 456.8

O=C(O)c1cccc(C(F)(F)F)c1 + BrBr -> Br + O=C(O)c1cccc(C(F)(F)F)c1Br: ΔH -2.0 kJ/mol
  broken: H-C in O=C(O)c1cccc(C(F)(F)F)c1 482.7, Br-Br in BrBr 192.5
  formed: H-Br in Br 364.7, C-Br in O=C(O)c1cccc(C(F)(F)F)c1Br 312.5

O=C(O)c1cccc(CO)c1 + Cl -> O=C(O)c1cccc(Cl)c1 + CO: ΔH 41.5 kJ/mol
  broken: C-C in O=C(O)c1cccc(CO)c1 416.2, Cl-H in Cl 431.1
  formed: C-Cl in O=C(O)c1cccc(Cl)c1 404.2, C-H in CO 401.6